# Enthalpies of isomers, computed (isolated molecules, 298.15 K)

## C7H13NO3 (±0.5 kcal/mol)

isomer                        relative enthalpy (kcal/mol)
O=C(O)[C@@]1(O)CCCNCC1        0.0
CO[C@@H]1[C@H](O)CCCN1C=O     12.0
CC(=O)N1C[C@@H](CO)C[C@@H]1O  1.1
CC[C@@H]1CON[C@H]1C(=O)OC     47.6

## C12H13N (±0.2 kcal/mol)

isomer                          relative enthalpy (kcal/mol)
N[C@H]1C=C[C@@H](c2ccccc2)C=C1  0.2
N[C@H]1C=C[C@H](c2ccccc2)C=C1   0.0

## C3H9O3PS (±0.4 kcal/mol)

isomer               relative enthalpy (kcal/mol)
CS(=O)(=O)C[P@@H]CO  0.0
COC[P@@H]S(C)(=O)=O  13.5

## C5H4ClF3O3 (±0.5 kcal/mol)

isomer                          relative enthalpy (kcal/mol)
O=C(CCl)C(=O)COC(F)(F)F         23.7
O=C(/C=C/Cl)OCOC(F)(F)F         17.4
O=C(/C=C(\O)OC(F)(F)F)CCl       9.8
O=C(/C=C/[C@@H](O)Cl)OC(F)(F)F  13.2
O=C(CCl)OC(=O)CC(F)(F)F         0.0

## C12H18O2Si (±0.7 kcal/mol)

isomer                         relative enthalpy (kcal/mol)
COC(=O)c1cccc(C)c1[Si](C)(C)C  5.2
COC(=O)c1ccc([Si](C)(C)C)cc1C  0.0

## C6H12O5S (±0.5 kcal/mol)

isomer                         relative enthalpy (kcal/mol)
CC(=O)CC[C@@H](C)OS(=O)(=O)O   0.0
CO[C@@](O)(C[S@](C)=O)OC(C)=O  17.2
CO[C@@](O)(CC(C)=O)S(C)(=O)=O  22.4

## C9H14O4 (±0.2 kcal/mol)

isomer                    relative enthalpy (kcal/mol)
COC(=O)COC(=O)/C=C\C(C)C  1.8
COC(=O)COC(=O)/C=C/C(C)C  0.0

## C17H24N4O2S (±0.3 kcal/mol)

isomer                                               relative enthalpy (kcal/mol)
CC(C)[C@@](O)(c1cc2onnc2nn1)[C@@]12CCCCC[C@@H]1SCC2  0.0
CC(C)[C@@](O)(c1cc2onnc2nn1)[C@@]12CCCCC[C@H]1SCC2   8.0
CC(C)[C@@](O)(c1cc2onnc2nn1)[C@]12CCCCC[C@@H]1SCC2   6.5
CC(C)[C@@](O)(c1cc2onnc2nn1)[C@]12CCCCC[C@H]1SCC2    0.2